Heats of reaction, computed (isolated molecules, 298.15 K, from a machine-learned potential, ±0.5 kcal/mol)

reaction	ΔH (kcal/mol)
CC(CO)CC=C=O ⇌ C=C(C)CC=C=O + water, O	7.1